**Electron affinities of radicals (computed, gas phase, 298.15 K, machine-learned potential, ±0.02 eV)**

radical: anion, electron affinity (eV)
- CCN(C)C(=O)[CH]N: CCN(C)C(=O)[CH-]N, 0.874
- CCN(C)C(=O)C[NH]: CCN(C)C(=O)C[NH-], 1.150
- CCN(C)C(=O)[CH]S: CCN(C)C(=O)[CH-]S, 1.457
- CCN(C)C(=O)[CH]F: CCN(C)C(=O)[CH-]F, 1.481
- CCN(C)C(=O)[CH]SC: CCN(C)C(=O)[CH-]SC, 1.608
- CCN(C)C(=O)[CH]CO: CCN(C)C(=O)[CH-]CO, 1.843
- CCN(C)C(=O)CC[O]: CCN(C)C(=O)CC[O-], 2.292
- CCN(C)C(=O)C[S]: CCN(C)C(=O)C[S-], 2.449
- CCN(C)C(=O)[CH]C=O: CCN(C)C(=O)[CH-]C=O, 2.628